# (AlP)2 clusters (from a machine-learned potential, ±0.5 kcal/mol), computed

isomer  shape      neighbours per atom  relative energy (kcal/mol)
A       flat       2.5                  0
B       flat       2.0                  11
C       flat       2.0                  16
D       flattened  2.0                  21
E       flat       2.0                  25
F       compact    2.5                  27

Isomer A (Å):
P (1.40, -0.32, -0.92); Al (2.19, -0.20, 1.44); Al (-0.48, 0.83, -2.08); P (0.31, 0.96, 0.28)

Neighbours:
Al: 2 with 2 P
P: 2 with 2 Al and 1 P

Isomer B (Å):
4
Al2P2
Al     -1.814      1.312      5.567
P      -3.474      0.003      6.573
Al     -1.379      0.223      3.112
P      -2.681     -0.966      4.963

Neighbours:
Al: 1 with 2 P, 1 with 1 P
P: 1 with 1 Al and 1 P, 1 with 2 Al and 1 P

Isomer C (Å):
atom,x,y,z
Al,-0.117,-1.098,-0.706
P,-0.753,-3.158,0.049
Al,0.098,-1.841,1.710
P,0.736,0.219,0.954

Neighbours:
Al: 2 with 2 P
P: 2 with 2 Al

---

# (CdCl2)2 clusters (±0.05 eV)

isomer,shape,neighbours per atom,relative energy (eV)
A,flat,2.0,0.0
B,compact,2.3,0.8
C,compact,2.7,3.0
D,long,2.0,3.2
E,compact,2.3,3.3
F,compact,1.7,5.6

Isomer A (Å):
atom,x,y,z
Cl,-0.780,-0.710,-1.028
Cd,-1.115,0.643,1.011
Cl,3.202,-2.563,-1.117
Cd,1.501,-1.292,-0.287
Cl,-2.818,1.898,1.860
Cl,1.171,0.065,1.748

Neighbours:
Cd: 2 with 3 Cl
Cl: 2 with 2 Cd, 2 with 1 Cd

Isomer B (Å):
Cd -0.096 0.108 0.273
Cl 0.376 2.397 0.908
Cd -1.208 2.354 -1.222
Cl -2.489 0.412 0.057
Cl -2.075 4.115 -2.402
Cl 0.397 0.416 -2.077

Neighbours:
Cd: 1 with 3 Cl, 1 with 4 Cl
Cl: 3 with 2 Cd, 1 with 1 Cd

Isomer C (Å):
6
Cd2Cl4
Cd      0.393     -0.052     -1.071
Cd     -0.541     -0.398      1.341
Cl      1.942      0.332      0.994
Cl     -0.703      1.945      0.205
Cl     -2.088     -0.781     -0.727
Cl      0.554     -2.395      0.068

Neighbours:
Cd: 2 with 4 Cl
Cl: 4 with 2 Cd

---

# (InP)4 clusters (±0.05 eV)

| isomer | shape | neighbours per atom | relative energy (eV) |
| --- | --- | --- | --- |
| A | compact | 3.8 | 0.0 |
| B | compact | 3.8 | 0.3 |
| C | compact | 4.0 | 0.4 |
| D | long | 3.2 | 0.4 |
| E | compact | 3.5 | 0.5 |
| F | compact | 3.2 | 0.5 |
| G | compact | 3.2 | 0.5 |

Isomer A (Å):
8
In4P4
P      -1.867      0.158      1.148
In     -0.519      2.544      1.719
P      -2.096     -0.973     -0.607
In     -1.090     -2.665      1.235
P       0.494      0.850      3.556
In     -1.799     -0.534      3.861
P       0.270     -0.280      1.798
In      0.197      0.412     -0.917

Neighbours:
In: 4 with 3 P
P: 2 with 4 In and 2 P, 2 with 2 In and 1 P

Isomer B (Å):
8
In4P4
P      -2.290      1.565     -1.689
In     -0.295     -0.634     -1.561
P      -1.713      0.969     -3.651
In     -0.806      3.754     -3.050
P      -0.507      2.147     -0.588
In      0.917      1.019     -4.400
P       1.154      1.915     -1.843
In     -4.389      0.664     -3.541

Neighbours:
In: 2 with 4 P, 2 with 2 P
P: 1 with 3 In and 2 P, 1 with 4 In and 1 P, 1 with 2 In and 2 P, 1 with 3 In and 1 P

Isomer C (Å):
In (-0.29, 1.61, 1.43); P (-0.19, -1.36, 3.13); P (1.47, 0.18, 3.26); In (1.04, -1.23, 5.69); P (-0.49, 0.62, 4.17); P (-1.09, -1.23, 1.12); In (1.57, -1.22, 0.67); In (-2.96, -0.18, 2.76)

Neighbours:
In: 4 with 3 P
P: 2 with 3 In and 2 P, 1 with 3 In and 3 P, 1 with 3 In and 1 P

---

# (LiAlO2)2 clusters (machine-learned potential, ±0.05 eV)

isomer  shape    neighbours per atom  relative energy (eV)
A       flat     2.2                  0.0
B       flat     2.5                  0.1
C       flat     2.5                  0.3
D       round    2.8                  1.1
E       flat     2.2                  1.4
F       compact  2.5                  1.7
G       long     2.5                  2.2

Isomer A (Å):
atom,x,y,z
Li,2.428,2.895,1.268
O,1.146,-0.740,1.385
Al,2.161,0.622,1.621
O,3.414,1.589,2.059
O,0.991,1.710,0.778
Al,0.001,0.294,0.566
Li,-2.866,-0.533,-0.748
O,-1.457,0.017,-0.137

Neighbours:
Al: 2 with 3 O
Li: 1 with 2 O, 1 with 1 O
O: 2 with 1 Al and 1 Li, 1 with 2 Al, 1 with 2 Al and 1 Li

Isomer B (Å):
Al 0.703 -2.520 -0.337
Li -1.819 -0.781 1.644
O 1.976 -3.297 -1.012
Al -1.539 -1.566 -0.545
O -0.521 -2.374 -1.667
O -2.812 -0.789 0.129
Li 0.983 -3.308 -2.526
O -0.315 -1.714 0.785

Neighbours:
Al: 2 with 3 O
Li: 2 with 2 O
O: 2 with 1 Al and 1 Li, 2 with 2 Al and 1 Li

Isomer C (Å):
O -2.453 -0.703 0.351
Li 2.130 -0.527 -1.027
Li -1.330 -1.673 -0.622
Al -1.198 0.324 0.580
O 2.635 0.986 -0.250
Al 1.099 1.086 0.308
O -0.292 1.678 1.125
O 0.220 -0.376 -0.315

Neighbours:
Al: 2 with 3 O
Li: 2 with 2 O
O: 2 with 1 Al and 1 Li, 1 with 2 Al, 1 with 2 Al and 2 Li

---

# Ag2S clusters by size (errors not measured)

{"units": "2", "shape": "long", "neighbours per atom": "2.0", "binding energy per unit, from single units (kJ/mol)": "105"}
{"units": "3", "shape": "compact", "neighbours per atom": "2.4", "binding energy per unit, from single units (kJ/mol)": "188"}
{"units": "4", "shape": "round", "neighbours per atom": "2.7", "binding energy per unit, from single units (kJ/mol)": "246"}
{"units": "5", "shape": "compact", "neighbours per atom": "2.5", "binding energy per unit, from single units (kJ/mol)": "284"}

---

# SiS2 clusters (±0.05 eV)

| isomer | shape | neighbours per atom | relative energy (eV) |
| --- | --- | --- | --- |
| A | straight | 1.3 | 0.0 |
| B | flat | 2.0 | 0.8 |
| C | straight | 1.3 | 2.6 |

Isomer A (Å):
atom,x,y,z
Si,2.180,2.135,-0.668
S,3.197,3.529,0.163
S,1.163,0.740,-1.499

Neighbours:
S: 2 with 1 Si
Si: 1 with 2 S

Isomer B (Å):
Si -0.317 2.369 2.569
S 0.090 0.456 3.359
S -0.735 0.677 1.380

Neighbours:
S: 2 with 1 S and 1 Si
Si: 1 with 2 S

Isomer C (Å):
3
SiS2
S       0.243      1.084      0.646
S       0.218      1.443     -1.255
Si      0.272      0.722      2.567

Neighbours:
S: 1 with 1 S and 1 Si, 1 with 1 S
Si: 1 with 1 S